Enthalpies of isomers of C5H10N2O4 (calculated, isolated molecules, 298.15 K, from a machine-learned potential, ±0.2 kcal/mol):

| isomer | ΔH relative to the lowest isomer listed (kcal/mol) |
| --- | --- |
| COC/N=C(\C[N+](=O)[O-])OC | 0.0 |
| COC/N=C(/C[N+](=O)[O-])OC | 4.7 |